Bond strengths (calculated, isolated molecules, 298.15 K, ±2 kJ/mol)

**CCCC(=O)COC(C)=O**

{"bond": "C-C", "radicals_formed": "methyl radical, [CH3] + [CH2]CC(=O)COC(C)=O", "bond_dissociation_enthalpy_kj_per_mol": 376}
{"bond": "C-C", "radicals_formed": "ethyl radical, [CH2]C + [CH2]C(=O)COC(C)=O", "bond_dissociation_enthalpy_kj_per_mol": 352}
{"bond": "C-C", "radicals_formed": "[CH2]CC + CC(=O)OC[C]=O", "bond_dissociation_enthalpy_kj_per_mol": 356}
{"bond": "C-C", "radicals_formed": "CCC[C]=O + [CH2]OC(C)=O", "bond_dissociation_enthalpy_kj_per_mol": 343}
{"bond": "C-O", "radicals_formed": "[CH2]C(=O)CCC + CC([O])=O", "bond_dissociation_enthalpy_kj_per_mol": 343}
{"bond": "C-O", "radicals_formed": "CCCC(=O)C[O] + acetyl radical, C[C]=O", "bond_dissociation_enthalpy_kj_per_mol": 416}
{"bond": "C-C", "radicals_formed": "CCCC(=O)CO[C]=O + methyl radical, [CH3]", "bond_dissociation_enthalpy_kj_per_mol": 402}
{"bond": "C-H", "radicals_formed": "[CH2]CCC(=O)COC(C)=O + hydrogen atom, [H]", "bond_dissociation_enthalpy_kj_per_mol": 425}
{"bond": "C-H", "radicals_formed": "C[CH]CC(=O)COC(C)=O + hydrogen atom, [H]", "bond_dissociation_enthalpy_kj_per_mol": 412}
{"bond": "C-H", "radicals_formed": "CC[CH]C(=O)COC(C)=O + hydrogen atom, [H]", "bond_dissociation_enthalpy_kj_per_mol": 386}
{"bond": "C-H", "radicals_formed": "CCCC(=O)[CH]OC(C)=O + hydrogen atom, [H]", "bond_dissociation_enthalpy_kj_per_mol": 381}
{"bond": "C-H", "radicals_formed": "[CH2]C(=O)OCC(=O)CCC + hydrogen atom, [H]", "bond_dissociation_enthalpy_kj_per_mol": 413}

**CCCC(=O)COP(=O)(O)O**

{"bond": "C-C", "radicals_formed": "methyl radical, [CH3] + [CH2]CC(=O)COP(=O)(O)O", "bond_dissociation_enthalpy_kj_per_mol": 378}
{"bond": "C-C", "radicals_formed": "ethyl radical, [CH2]C + [CH2]C(=O)COP(=O)(O)O", "bond_dissociation_enthalpy_kj_per_mol": 353}
{"bond": "C-C", "radicals_formed": "[CH2]CC + O=[C]COP(=O)(O)O", "bond_dissociation_enthalpy_kj_per_mol": 370}
{"bond": "C-C", "radicals_formed": "CCC[C]=O + [CH2]OP(=O)(O)O", "bond_dissociation_enthalpy_kj_per_mol": 364}
{"bond": "C-O", "radicals_formed": "[CH2]C(=O)CCC + [O]P(=O)(O)O", "bond_dissociation_enthalpy_kj_per_mol": 377}
{"bond": "O-P", "radicals_formed": "CCCC(=O)C[O] + O=[P](O)O", "bond_dissociation_enthalpy_kj_per_mol": 485}
{"bond": "O-P", "radicals_formed": "CCCC(=O)CO[P](=O)O + hydroxyl radical, [OH]", "bond_dissociation_enthalpy_kj_per_mol": 526}
{"bond": "C-H", "radicals_formed": "[CH2]CCC(=O)COP(=O)(O)O + hydrogen atom, [H]", "bond_dissociation_enthalpy_kj_per_mol": 426}
{"bond": "C-H", "radicals_formed": "C[CH]CC(=O)COP(=O)(O)O + hydrogen atom, [H]", "bond_dissociation_enthalpy_kj_per_mol": 414}
{"bond": "C-H", "radicals_formed": "CC[CH]C(=O)COP(=O)(O)O + hydrogen atom, [H]", "bond_dissociation_enthalpy_kj_per_mol": 385}
{"bond": "C-H", "radicals_formed": "CCCC(=O)[CH]OP(=O)(O)O + hydrogen atom, [H]", "bond_dissociation_enthalpy_kj_per_mol": 373}
{"bond": "O-H", "radicals_formed": "CCCC(=O)COP([O])(=O)O + hydrogen atom, [H]", "bond_dissociation_enthalpy_kj_per_mol": 491}

**CCCC(=O)CS**

{"bond": "C-C", "radicals_formed": "methyl radical, [CH3] + [CH2]CC(=O)CS", "bond_dissociation_enthalpy_kj_per_mol": 376}
{"bond": "C-C", "radicals_formed": "ethyl radical, [CH2]C + [CH2]C(=O)CS", "bond_dissociation_enthalpy_kj_per_mol": 350}
{"bond": "C-C", "radicals_formed": "[CH2]CC + O=[C]CS", "bond_dissociation_enthalpy_kj_per_mol": 354}
{"bond": "C-C", "radicals_formed": "CCC[C]=O + [CH2]S", "bond_dissociation_enthalpy_kj_per_mol": 323}
{"bond": "C-S", "radicals_formed": "[CH2]C(=O)CCC + sulfanyl radical, [SH]", "bond_dissociation_enthalpy_kj_per_mol": 288}
{"bond": "C-H", "radicals_formed": "[CH2]CCC(=O)CS + hydrogen atom, [H]", "bond_dissociation_enthalpy_kj_per_mol": 425}
{"bond": "C-H", "radicals_formed": "C[CH]CC(=O)CS + hydrogen atom, [H]", "bond_dissociation_enthalpy_kj_per_mol": 414}
{"bond": "C-H", "radicals_formed": "CC[CH]C(=O)CS + hydrogen atom, [H]", "bond_dissociation_enthalpy_kj_per_mol": 384}
{"bond": "C-H", "radicals_formed": "CCCC(=O)[CH]S + hydrogen atom, [H]", "bond_dissociation_enthalpy_kj_per_mol": 343}
{"bond": "S-H", "radicals_formed": "CCCC(=O)C[S] + hydrogen atom, [H]", "bond_dissociation_enthalpy_kj_per_mol": 367}

**CCCC(=O)C[N+](=O)[O-]**

{"bond": "C-C", "radicals_formed": "methyl radical, [CH3] + [CH2]CC(=O)C[N+](=O)[O-]", "bond_dissociation_enthalpy_kj_per_mol": 376}
{"bond": "C-C", "radicals_formed": "ethyl radical, [CH2]C + [CH2]C(=O)C[N+](=O)[O-]", "bond_dissociation_enthalpy_kj_per_mol": 349}
{"bond": "C-C", "radicals_formed": "[CH2]CC + O=[C]C[N+](=O)[O-]", "bond_dissociation_enthalpy_kj_per_mol": 362}
{"bond": "C-C", "radicals_formed": "CCC[C]=O + [CH2][N+](=O)[O-]", "bond_dissociation_enthalpy_kj_per_mol": 337}
{"bond": "C-H", "radicals_formed": "[CH2]CCC(=O)C[N+](=O)[O-] + hydrogen atom, [H]", "bond_dissociation_enthalpy_kj_per_mol": 427}
{"bond": "C-H", "radicals_formed": "C[CH]CC(=O)C[N+](=O)[O-] + hydrogen atom, [H]", "bond_dissociation_enthalpy_kj_per_mol": 415}
{"bond": "C-H", "radicals_formed": "CC[CH]C(=O)C[N+](=O)[O-] + hydrogen atom, [H]", "bond_dissociation_enthalpy_kj_per_mol": 381}
{"bond": "C-H", "radicals_formed": "CCCC(=O)[CH][N+](=O)[O-] + hydrogen atom, [H]", "bond_dissociation_enthalpy_kj_per_mol": 403}
{"bond": "C-N", "radicals_formed": "[CH2]C(=O)CCC + O=[N+][O-]", "bond_dissociation_enthalpy_kj_per_mol": 218}

**CN(C)CC(=O)CC(C)(C)C**

{"bond": "C-N", "radicals_formed": "methyl radical, [CH3] + C[N]CC(=O)CC(C)(C)C", "bond_dissociation_enthalpy_kj_per_mol": 329}
{"bond": "C-N", "radicals_formed": "C[N]C + [CH2]C(=O)CC(C)(C)C", "bond_dissociation_enthalpy_kj_per_mol": 305}
{"bond": "C-C", "radicals_formed": "[CH2]N(C)C + CC(C)(C)C[C]=O", "bond_dissociation_enthalpy_kj_per_mol": 308}
{"bond": "C-C", "radicals_formed": "CN(C)C[C]=O + [CH2]C(C)(C)C", "bond_dissociation_enthalpy_kj_per_mol": 343}
{"bond": "C-C", "radicals_formed": "[CH2]C(=O)CN(C)C + tert-butyl radical, C[C](C)C", "bond_dissociation_enthalpy_kj_per_mol": 334}
{"bond": "C-C", "radicals_formed": "C[C](C)CC(=O)CN(C)C + methyl radical, [CH3]", "bond_dissociation_enthalpy_kj_per_mol": 358}
{"bond": "C-H", "radicals_formed": "[CH2]N(C)CC(=O)CC(C)(C)C + hydrogen atom, [H]", "bond_dissociation_enthalpy_kj_per_mol": 389}
{"bond": "C-H", "radicals_formed": "CN(C)[CH]C(=O)CC(C)(C)C + hydrogen atom, [H]", "bond_dissociation_enthalpy_kj_per_mol": 325}
{"bond": "C-H", "radicals_formed": "CN(C)CC(=O)[CH]C(C)(C)C + hydrogen atom, [H]", "bond_dissociation_enthalpy_kj_per_mol": 383}
{"bond": "C-H", "radicals_formed": "[CH2]C(C)(C)CC(=O)CN(C)C + hydrogen atom, [H]", "bond_dissociation_enthalpy_kj_per_mol": 428}

**CN(C)CC(=O)CC(F)(F)F**

{"bond": "C-N", "radicals_formed": "methyl radical, [CH3] + C[N]CC(=O)CC(F)(F)F", "bond_dissociation_enthalpy_kj_per_mol": 329}
{"bond": "C-N", "radicals_formed": "C[N]C + [CH2]C(=O)CC(F)(F)F", "bond_dissociation_enthalpy_kj_per_mol": 306}
{"bond": "C-C", "radicals_formed": "[CH2]N(C)C + O=[C]CC(F)(F)F", "bond_dissociation_enthalpy_kj_per_mol": 318}
{"bond": "C-C", "radicals_formed": "CN(C)C[C]=O + [CH2]C(F)(F)F", "bond_dissociation_enthalpy_kj_per_mol": 345}
{"bond": "C-C", "radicals_formed": "[CH2]C(=O)CN(C)C + F[C](F)F", "bond_dissociation_enthalpy_kj_per_mol": 384}
{"bond": "C-F", "radicals_formed": "CN(C)CC(=O)C[C](F)F + fluorine atom, [F]", "bond_dissociation_enthalpy_kj_per_mol": 529}
{"bond": "C-H", "radicals_formed": "[CH2]N(C)CC(=O)CC(F)(F)F + hydrogen atom, [H]", "bond_dissociation_enthalpy_kj_per_mol": 389}
{"bond": "C-H", "radicals_formed": "CN(C)[CH]C(=O)CC(F)(F)F + hydrogen atom, [H]", "bond_dissociation_enthalpy_kj_per_mol": 319}
{"bond": "C-H", "radicals_formed": "CN(C)CC(=O)[CH]C(F)(F)F + hydrogen atom, [H]", "bond_dissociation_enthalpy_kj_per_mol": 412}